**Isomers (computed, isolated molecules, 298.15 K)**

**C11H7N (±0.5 kcal/mol)**

{"isomer": "N#Cc1ccc2ccccc2c1", "relative_enthalpy_kcal_per_mol": 0.0}
{"isomer": "C#Cc1ccc2ccccc2n1", "relative_enthalpy_kcal_per_mol": 38.5}
{"isomer": "C#C/C=C/c1cccc(C#N)c1", "relative_enthalpy_kcal_per_mol": 56.7}

**C10H11F3S (±0.2 kcal/mol)**

{"isomer": "FC(F)(F)[C@@H]1CC[C@H](c2cccs2)C1", "relative_enthalpy_kcal_per_mol": 0.0}
{"isomer": "FC(F)(F)[C@@H]1CC[C@@H](c2cccs2)C1", "relative_enthalpy_kcal_per_mol": 0.0}

**C17H16N2O (±0.3 kcal/mol)**

{"isomer": "O=C[C@@H]1CCCc2cnc(/C=C/c3ccccc3)nc21", "relative_enthalpy_kcal_per_mol": 0.0}
{"isomer": "O=C[C@@H]1CCCc2cnc(/C=C\\c3ccccc3)nc21", "relative_enthalpy_kcal_per_mol": 5.0}

**C12H9F3N2O2 (±0.8 kcal/mol)**

{"isomer": "COc1ncc(C(N)=O)c2c(C(F)(F)F)cccc12", "relative_enthalpy_kcal_per_mol": 0.0}
{"isomer": "Cc1cc(C(=O)Cc2nnco2)ccc1C(F)(F)F", "relative_enthalpy_kcal_per_mol": 24.8}
{"isomer": "O=C(Nc1ccon1)c1cccc(CC(F)(F)F)c1", "relative_enthalpy_kcal_per_mol": 25.8}